Bonds broken and formed, computed (isolated molecules, 298.15 K, bond dissociation enthalpies in kJ/mol, from a machine-learned potential, ±2 kJ/mol)

CS(=O)(=O)CCO[N+](=O)[O-] + chlorine (ClCl) -> hydrogen chloride (Cl) + CS(=O)(=O)C(Cl)CO[N+](=O)[O-]
Broken: H-C in CS(=O)(=O)CCO[N+](=O)[O-] 428, Cl-Cl in chlorine (ClCl) 242
Formed: H-Cl in hydrogen chloride (Cl) 431, C-Cl in CS(=O)(=O)C(Cl)CO[N+](=O)[O-] 336
ΔH = 670 - 767 = -97 kJ/mol